# Geometry (computed, isolated molecules, Å, at the energy minimum)

27
C9H9ClF2N6
C -1.707 1.042 -1.008
Cl -1.730 1.909 -3.576
C 0.650 -0.988 -0.778
N 2.453 -0.961 2.221
N -3.700 0.118 -0.026
H 1.246 -1.709 -1.333
H 1.696 0.750 -1.496
C 3.589 -1.142 3.080
F 3.971 -2.422 3.058
H -0.090 2.366 -1.390
H 0.400 0.203 -2.543
N 1.298 -0.526 2.703
H -5.329 0.053 -1.284
H 3.299 -0.842 4.082
H -0.022 1.552 0.166
C -0.259 1.413 -0.889
F 4.609 -0.400 2.637
N 0.487 -0.487 1.686
C -4.289 0.335 -1.196
N 2.446 -1.217 0.920
C 1.197 -0.911 0.602
C 0.676 0.363 -1.501
C -2.415 0.479 0.051
H -1.914 0.310 0.996
C -2.461 1.208 -2.170
H -0.370 -1.368 -0.727
N -3.731 0.871 -2.285
SMILES: FC(F)n1nnc(CCCc2cncnc2Cl)n1

29
C8H17NO2S
H 1.239 -1.368 1.827
O -3.007 0.226 1.524
H 3.816 0.587 -0.044
N -0.714 0.044 0.697
H -0.839 -0.940 0.885
H 2.765 1.234 2.186
H 0.405 -0.254 -1.070
H 2.958 -1.207 1.499
C 2.829 0.628 -0.504
C -3.000 -1.157 -1.152
C -2.787 0.317 -1.062
H -3.752 -1.575 -0.495
C -2.300 -1.945 -1.967
H 1.683 2.319 1.304
C 1.967 -1.118 1.054
C 1.804 1.300 1.673
C 0.398 0.392 -0.185
H 2.814 -0.081 -1.333
H 1.892 -1.854 0.251
S -2.148 0.795 0.536
H -3.717 0.879 -1.159
H -2.079 0.678 -1.808
H 1.013 1.107 2.396
H -1.544 -1.540 -2.628
H 2.688 1.631 -0.909
H -2.475 -3.010 -2.004
H 0.236 1.420 -0.512
C 1.751 0.298 0.525
O -1.896 2.197 0.475
SMILES: C=CCS(=O)(=O)NCC(C)(C)C

16
C5H8N2O
N -1.024 1.073 0.506
C -1.321 -0.261 0.691
H -0.188 -2.704 -1.103
H 1.213 2.920 0.324
H -0.790 -2.965 0.538
C 0.793 2.431 -0.555
C -0.315 -0.941 0.074
H 1.598 2.229 -1.254
O 1.221 -2.756 0.409
N 0.592 -0.055 -0.474
C -0.072 -2.405 -0.057
H 1.820 -2.093 0.053
H 0.088 3.118 -1.022
H -1.562 1.852 0.837
C 0.140 1.145 -0.194
H -2.193 -0.588 1.227
SMILES: Cc1nc(CO)c[nH]1

21
C7H8N4S2
H -3.004 -4.538 -0.121
N -1.716 -1.429 -0.086
C -2.990 -3.464 -0.045
N -0.688 0.607 -0.103
C -0.546 -0.733 -0.205
C 0.434 1.281 -0.239
H -2.536 -0.866 0.056
C 1.706 -0.688 -0.505
H -3.927 -2.951 0.125
N 0.580 -1.414 -0.392
S 2.948 1.890 -0.603
C -1.833 -2.808 -0.164
C 1.815 3.164 0.061
H -0.280 3.119 0.259
N 0.488 2.649 -0.197
H 1.990 4.086 -0.487
H 2.624 -1.243 -0.647
S 2.109 3.610 1.808
H 2.034 2.354 2.269
C 1.688 0.683 -0.450
H -0.894 -3.310 -0.333
SMILES: C=CNc1ncc2c(n1)N[C@@H](S)S2

23
C5H6BF3N4O4
O -2.231 0.662 5.666
N 0.723 -1.216 -0.466
F 2.616 -0.656 -3.192
N 0.652 1.826 -3.616
C -1.340 0.090 3.765
N -1.957 1.035 4.341
C 0.139 0.600 -1.620
F 1.715 -2.525 -2.620
O 0.104 -1.820 2.367
C 0.788 -0.604 -1.703
H -0.450 2.462 -2.043
H -2.690 1.435 6.002
B -0.292 -0.668 1.785
H 1.625 1.647 -3.392
H 0.371 1.179 -4.339
N -0.157 1.607 -2.486
C 1.452 -1.250 -2.862
O -0.996 0.278 2.467
H 0.584 -2.379 1.749
F 0.687 -1.192 -3.969
C 0.059 -0.405 0.294
O -0.325 0.741 -0.365
H -1.077 -0.848 4.238
SMILES: NNc1oc(B(O)O/C=N/O)nc1C(F)(F)F

30
C15H14O
H -1.062 -0.149 -0.850
C 1.525 0.091 0.046
C -2.734 -3.069 2.380
C 1.875 1.284 -2.120
H 1.618 -1.389 2.240
H 3.182 1.379 -4.452
C -1.873 -1.493 0.610
H 4.226 -0.122 -4.174
C 0.206 2.124 -0.579
C 0.633 -1.419 1.798
H 1.596 2.099 -2.779
H 3.205 -0.435 -1.974
C -0.639 2.909 -0.215
O 2.678 -0.158 0.344
H -2.847 -1.526 0.140
H -1.203 4.720 0.700
H -0.192 -2.740 3.264
H -2.252 4.203 -0.620
C 0.396 -0.675 0.639
C -0.381 -2.176 2.359
C -1.649 -2.227 1.772
H -2.848 -2.849 3.441
C 3.466 0.555 -3.811
H -2.495 -4.129 2.290
C 2.898 0.384 -2.609
C 1.213 1.182 -0.944
C -1.659 3.854 0.224
H -2.329 3.383 0.942
C -0.865 -0.715 0.049
H -3.689 -2.895 1.890
SMILES: C=C/C=C(/C#CC)C(=O)c1ccc(C)cc1